Calculated heats of reaction (isolated molecules, 298.15 K, from a machine-learned potential, ±0.04 eV):

reaction: type | reaction enthalpy (eV)
O=S(=O)(CCl)c1c[nH]c(-c2ccccc2)n1 + hydrogen chloride, Cl -> CS(=O)(=O)c1c[nH]c(-c2ccccc2)n1 + chlorine, ClCl: reverse of the chlorination of a saturated carbon | 1.020
CS(=O)(=O)c1c[nH]c(-c2cccc([N+](=O)[O-])c2)n1 + water, O -> CS(=O)(=O)c1c[nH]c(-c2ccccc2)n1 + nitric acid, O[N+](=O)[O-]: reverse of the nitration of the aromatic ring with nitric acid | 1.288
CS(=O)(=O)c1nc(-c2ccccc2)[nH]c1[N+](=O)[O-] + water, O -> CS(=O)(=O)c1c[nH]c(-c2ccccc2)n1 + nitric acid, O[N+](=O)[O-]: reverse of the nitration of the aromatic ring with nitric acid | 0.907
CS(=O)(=O)c1c[nH]c(-c2cccc(Cl)c2)n1 + hydrogen chloride, Cl -> CS(=O)(=O)c1c[nH]c(-c2ccccc2)n1 + chlorine, ClCl: reverse of the chlorination of the aromatic ring | 1.252
CS(=O)(=O)c1nc(-c2ccccc2)[nH]c1Cl + hydrogen chloride, Cl -> CS(=O)(=O)c1c[nH]c(-c2ccccc2)n1 + chlorine, ClCl: reverse of the chlorination of the aromatic ring | 1.011